Electron affinities of radicals (calculated, isolated molecules, 298.15 K, machine-learned potential, ±2 kJ/mol)

radical,anion,electron affinity (kJ/mol)
CC(C)(C)[C]1CC(Cl)CCC1=O,CC(C)(C)[C-]1CC(Cl)CCC1=O,192
CC(C)(C)C1CC(Cl)C[CH]C1=O,CC(C)(C)C1CC(Cl)C[CH-]C1=O,194
[CH2]C(=O)NCOC(=O)NCCO,[CH2-]C(=O)NCOC(=O)NCCO,190
CC(=O)[N]COC(=O)NCCO,CC(=O)[N-]COC(=O)NCCO,326
CC(=O)NCOC(=O)[N]CCO,CC(=O)NCOC(=O)[N-]CCO,327
CC(=O)NCOC(=O)NCC[O],CC(=O)NCOC(=O)NCC[O-],255
COC(=O)[CH]C=NCC1CC1,COC(=O)[CH-]C=NCC1CC1,220
OCCC1=CN=N[N]1,OCCc1cnn[n-]1,342
[NH]CCN=CCCl,[NH-]CCN=CCCl,119
[C]#CCC(C=C)OC=C,[C-]#CCC(C=C)OC=C,306
[CH2]C(=O)c1nc(C#N)cs1,[CH2-]C(=O)c1nc(C#N)cs1,269
[O]Cc1nnns1,[O-]Cc1nnns1,296
[CH2]C(=O)OC(C[Si](C)(C)C)P(C)C,[CH2-]C(=O)OC(C[Si](C)(C)C)P(C)C,205
C=C([O])CCOC,C=C([O-])CCOC,186